## Geometry and vibrations, calculated (isolated molecules, Å, at the energy minimum)

### CCOC(=O)[C@@H]1CN[C@@](N)(S(=O)(=O)Nc2nnno2)[C@@H]1[Si](C)(C)C, C11H22N6O5SSi

46
CCOC(=O)[C@@H]1CN[C@@](N)(S(=O)(=O)Nc2nnno2)[C@@H]1[Si](C)(C)C C11H22N6O5SSi
C 3.58 3.63 2.25
N -4.65 -1.24 -1.29
H 2.35 0.55 -0.89
N -6.07 0.42 -1.42
H 3.74 4.30 1.40
H 4.40 2.92 2.29
C 1.30 0.71 -0.65
H 2.65 -0.59 1.79
N -0.83 1.23 -1.61
C 0.70 -3.57 -0.07
H 0.05 -2.45 2.94
C 2.54 -1.55 1.29
C -4.17 -0.35 -2.10
C 0.48 -0.60 -0.69
H -0.29 -3.76 -0.48
O 2.29 2.16 0.91
H 3.26 -1.58 0.46
N -3.01 -0.38 -2.83
Si 0.80 -1.87 0.70
O -4.94 0.71 -2.27
H -1.31 1.88 -1.01
N -5.84 -0.69 -0.90
H 2.08 2.25 2.96
H -2.79 0.49 -3.31
C 2.26 2.93 2.13
O -2.00 -2.42 -1.80
H 0.93 -4.33 0.68
H 0.96 1.21 -2.72
H 0.76 2.61 -1.65
H -2.32 -0.98 0.21
S -1.62 -1.17 -2.35
H 1.43 -3.67 -0.88
C -0.97 -0.10 -1.03
C 0.59 1.54 -1.74
N -1.99 -0.05 -0.02
C -0.35 -1.79 2.17
H 0.85 -1.11 -1.59
C 1.20 1.44 0.66
H 3.60 4.23 3.16
H -1.59 0.36 0.81
H 1.42 3.62 2.08
H 2.83 -2.32 2.00
O -0.76 -1.07 -3.48
H -1.36 -2.15 1.93
O 0.23 1.42 1.39
H -0.43 -0.79 2.59

Vibrational wavenumbers, cm⁻¹: 16, 21, 29, 32, 50, 70, 74, 82, 96, 132, 141, 142, 150, 168, 172, 180, 182, 196, 206, 220, 223, 231, 240, 258, 264, 290, 293, 315, 329, 338, 354, 364, 396, 411, 444, 484, 495, 535, 561, 606, 634, 638, 649, 671, 680, 685, 700, 705, 739, 744, 759, 774, 792, 808, 813, 824, 849, 862, 863, 871, 891, 894, 908, 925, 944, 979, 991, 996, 1035, 1039, 1069, 1112, 1129, 1137, 1148, 1180, 1187, 1202, 1218, 1224, 1246, 1277, 1289, 1291, 1293, 1295, 1301, 1306, 1350, 1361, 1393, 1422, 1425, 1441, 1446, 1459, 1459, 1462, 1466, 1473, 1475, 1481, 1496, 1507, 1511, 1516, 1527, 1610, 1653, 1762, 3007, 3024, 3028, 3028, 3054, 3062, 3068, 3104, 3105, 3107, 3108, 3112, 3113, 3120, 3124, 3131, 3136, 3143, 3489, 3550, 3574, 3579
Zero-point energy: 227.0 kcal/mol
Entropy at 298.15 K (vibrations below 60 cm^-1 counted as 60): 730.6 J/(mol K)
Rotational constants (GHz): 0.338, 0.136, 0.121

### CCOC(=O)[C@@H]1CN[C@](N)(S(=O)(=O)Nc2nnno2)[C@@H]1[Si](C)(C)C, C11H22N6O5SSi

46
CCOC(=O)[C@@H]1CN[C@](N)(S(=O)(=O)Nc2nnno2)[C@@H]1[Si](C)(C)C C11H22N6O5SSi
N -2.04 1.27 0.89
C -2.59 3.14 -1.26
H 1.96 -1.71 2.87
Si 1.92 -0.23 0.89
C 2.77 1.17 1.80
N -1.23 3.19 -1.25
H 3.19 -1.19 -0.99
C 0.39 -4.45 -1.54
C -0.61 1.44 0.82
H -2.31 1.49 1.84
H 3.83 0.92 1.92
H -3.14 -0.48 1.24
H 1.75 -2.85 -2.05
C 2.29 -1.79 1.84
C -1.05 -0.94 0.69
H -0.67 -4.59 -1.35
H 0.66 -5.07 -2.39
N -3.37 4.10 -0.83
H -0.74 3.34 1.54
H 1.81 -2.66 1.39
H 3.31 0.57 -0.99
N -0.22 2.49 1.72
O -0.61 0.83 -1.78
C 2.63 -0.27 -0.85
H -1.14 -1.69 1.49
H 1.87 -0.21 -1.62
C -2.36 -0.13 0.57
O -3.23 2.12 -1.78
C -0.85 -1.78 -0.55
C 0.69 -3.01 -1.85
H 3.37 -1.97 1.85
H -2.74 -0.20 -0.45
H -0.85 4.08 -0.95
N -4.62 2.50 -1.63
H 0.11 -2.64 -2.68
O 0.43 -2.17 -0.70
H 0.96 -4.79 -0.68
H 2.74 2.10 1.23
N -4.62 3.63 -1.10
C 0.04 0.08 1.12
H 0.01 0.08 2.22
O 1.08 2.47 -0.96
H 2.37 1.35 2.80
H 0.77 2.68 1.66
O -1.74 -2.13 -1.28
S -0.22 1.90 -0.92

Vibrational wavenumbers, cm⁻¹: 22, 29, 37, 50, 71, 86, 89, 93, 98, 126, 132, 141, 146, 151, 166, 186, 198, 207, 211, 217, 222, 234, 260, 272, 274, 290, 301, 317, 339, 347, 364, 377, 388, 438, 448, 480, 508, 519, 542, 578, 618, 638, 643, 667, 674, 690, 713, 720, 725, 735, 746, 757, 784, 791, 793, 805, 823, 840, 860, 868, 870, 882, 890, 897, 961, 990, 1003, 1011, 1039, 1056, 1078, 1095, 1123, 1126, 1129, 1186, 1203, 1210, 1240, 1248, 1262, 1271, 1282, 1288, 1297, 1301, 1329, 1332, 1339, 1364, 1393, 1407, 1418, 1430, 1439, 1460, 1462, 1467, 1471, 1472, 1476, 1477, 1490, 1495, 1503, 1516, 1528, 1608, 1655, 1792, 2987, 3019, 3027, 3036, 3049, 3049, 3088, 3092, 3097, 3101, 3110, 3114, 3124, 3132, 3137, 3146, 3146, 3155, 3510, 3532, 3595, 3613
Zero-point energy: 227.2 kcal/mol
Entropy at 298.15 K (vibrations below 60 cm^-1 counted as 60): 722.6 J/(mol K)
Rotational constants (GHz): 0.348, 0.172, 0.140

### CCOC(=O)[C@@H]1CNSC1, C6H11NO2S

21
CCOC(=O)[C@@H]1CNSC1 C6H11NO2S
C 0.15 -0.15 -2.35
H -0.93 1.51 -3.19
H 1.07 -0.71 -2.50
H -0.05 0.53 -4.36
S -1.58 -0.62 2.97
H 0.83 1.28 1.19
N -0.13 -1.51 2.80
O 0.19 0.47 -1.05
C 0.34 -0.38 -0.02
O 0.46 -1.58 -0.16
C 0.88 -0.54 2.41
H -1.29 1.61 2.10
C -1.18 0.62 1.68
C 0.29 0.34 1.30
H 1.78 -1.06 2.08
H -0.68 -0.85 -2.38
C -0.01 0.96 -3.36
H -1.84 0.52 0.82
H 0.83 1.65 -3.31
H 1.12 0.08 3.28
H -0.24 -2.17 2.04

Vibrational wavenumbers, cm⁻¹: 21, 65, 79, 114, 144, 236, 238, 280, 351, 359, 422, 519, 608, 678, 726, 754, 802, 818, 875, 888, 906, 936, 985, 1016, 1048, 1075, 1113, 1148, 1161, 1188, 1193, 1221, 1258, 1279, 1306, 1347, 1384, 1412, 1433, 1441, 1481, 1496, 1504, 1508, 1528, 1778, 3054, 3066, 3070, 3075, 3095, 3114, 3128, 3133, 3135, 3144, 3500
Zero-point energy: 109.6 kcal/mol
Entropy at 298.15 K (vibrations below 60 cm^-1 counted as 60): 427.2 J/(mol K)
Rotational constants (GHz): 2.789, 0.591, 0.551

### CCOC(=O)[C@@H]1COCCC[C@H]1NN, C9H18N2O3

32
CCOC(=O)[C@@H]1COCCC[C@H]1NN C9H18N2O3
C 0.08 1.34 0.21
C 0.36 -0.12 -0.02
H -2.50 -1.59 2.14
H -0.16 -3.34 -2.70
C 1.55 -0.27 -0.97
O 2.05 -1.58 -0.92
N -2.04 -0.70 0.44
H 0.64 -0.59 0.93
C -0.73 -2.25 -0.93
H 1.27 0.03 -1.99
H 1.34 3.32 2.82
H -1.29 -0.49 2.31
H -1.73 -2.66 -1.09
C 0.10 -2.41 -2.20
H 1.34 3.80 1.11
O 0.10 2.18 -0.65
O -0.23 1.60 1.50
H -0.29 -2.81 -0.10
H -1.11 3.39 0.99
H 0.50 4.79 2.31
H -0.16 -1.61 -2.89
H -2.31 0.27 0.53
H 2.13 -2.21 -2.89
H 2.35 0.39 -0.65
C -0.93 -0.80 -0.52
H -1.13 2.93 2.71
H -1.27 -0.25 -1.40
C 0.74 3.77 2.02
H 1.91 -3.44 -1.64
C 1.60 -2.44 -1.96
N -1.66 -1.23 1.71
C -0.52 2.98 1.80

Vibrational wavenumbers, cm⁻¹: 29, 58, 68, 104, 112, 127, 173, 182, 212, 246, 254, 292, 312, 332, 354, 363, 398, 428, 463, 502, 568, 632, 728, 759, 790, 801, 821, 869, 880, 901, 915, 942, 970, 1002, 1018, 1044, 1055, 1092, 1116, 1129, 1129, 1143, 1174, 1190, 1205, 1211, 1232, 1264, 1269, 1317, 1322, 1337, 1337, 1342, 1359, 1373, 1390, 1398, 1404, 1411, 1425, 1433, 1495, 1495, 1496, 1501, 1509, 1512, 1515, 1520, 1672, 1780, 2999, 3022, 3031, 3038, 3051, 3054, 3073, 3082, 3083, 3097, 3099, 3106, 3127, 3133, 3152, 3465, 3478, 3586
Zero-point energy: 177.1 kcal/mol
Entropy at 298.15 K (vibrations below 60 cm^-1 counted as 60): 503.3 J/(mol K)
Rotational constants (GHz): 1.126, 0.445, 0.361

### CCOC(=O)[C@@H]1O[C@@H](C)C[C@@H]1/C=C\[C@H]1CCC[C@H]2CCCC[C@@H]21, C20H32O3

55
CCOC(=O)[C@@H]1O[C@@H](C)C[C@@H]1/C=C\[C@H]1CCC[C@H]2CCCC[C@@H]21 C20H32O3
H -4.43 1.74 3.13
C -2.02 -1.29 0.29
H -3.33 1.13 1.02
C -2.74 3.08 2.93
O -0.28 -1.30 -2.54
H -3.04 3.71 3.76
O 1.82 -2.09 -2.40
C 3.77 0.50 -1.88
H 5.44 0.45 -3.22
H -0.78 3.98 2.74
C -1.22 2.99 2.85
C 1.52 0.26 -2.39
C -2.92 0.74 1.96
C 0.37 -0.72 0.75
C 5.02 1.10 -2.45
C 1.61 0.74 -0.90
H 1.86 -3.86 -4.41
C -2.64 -1.78 1.58
H -1.53 -2.09 -0.26
C 0.98 -3.92 -3.78
H 3.98 -0.48 -1.44
C 1.49 -0.36 0.12
H 0.44 -1.53 1.47
H 0.41 -3.45 -1.74
H -3.11 3.55 2.02
C -1.40 0.69 1.80
C 3.02 1.36 -0.88
H -2.81 -0.91 -0.37
H -0.99 0.20 2.69
H -1.85 -2.07 2.28
H -1.01 0.51 -0.31
H -3.58 -0.83 3.29
C 0.91 -1.12 -2.47
H -3.25 -2.67 1.41
C -3.34 1.69 3.08
H 0.18 -3.32 -4.22
H 3.46 1.34 0.12
O 2.82 0.33 -2.94
H 4.80 2.07 -2.90
C -0.80 2.09 1.70
H -0.83 2.58 3.79
H -1.14 2.54 0.76
C -1.01 -0.15 0.56
H 0.29 2.01 1.64
H 3.00 2.39 -1.24
H 0.87 0.92 -2.96
H 5.77 1.24 -1.67
H -3.01 1.26 4.04
H 0.84 1.49 -0.73
H 0.65 -4.96 -3.74
H -4.51 -0.71 1.81
C 1.29 -3.43 -2.38
H 2.08 -4.03 -1.93
H 2.40 -0.89 0.35
C -3.50 -0.67 2.21

Vibrational wavenumbers, cm⁻¹: 20, 29, 32, 41, 52, 62, 86, 89, 111, 124, 139, 168, 192, 193, 220, 226, 237, 257, 299, 311, 314, 335, 340, 362, 385, 403, 413, 426, 454, 466, 476, 510, 517, 565, 578, 610, 648, 694, 746, 755, 784, 792, 814, 832, 851, 858, 866, 869, 879, 888, 898, 905, 914, 927, 930, 959, 978, 1000, 1003, 1012, 1019, 1036, 1044, 1055, 1068, 1078, 1082, 1085, 1117, 1129, 1129, 1131, 1141, 1147, 1166, 1172, 1173, 1182, 1205, 1214, 1225, 1240, 1254, 1257, 1268, 1279, 1292, 1299, 1306, 1315, 1318, 1320, 1333, 1335, 1340, 1349, 1351, 1355, 1367, 1370, 1373, 1377, 1382, 1387, 1389, 1395, 1402, 1404, 1405, 1428, 1432, 1448, 1484, 1489, 1491, 1492, 1493, 1494, 1495, 1498, 1501, 1506, 1507, 1511, 1516, 1701, 1782, 2970, 2987, 2995, 2998, 3005, 3016, 3020, 3022, 3028, 3037, 3044, 3050, 3053, 3054, 3057, 3059, 3064, 3071, 3076, 3078, 3079, 3083, 3091, 3110, 3113, 3116, 3125, 3125, 3132, 3132, 3143, 3152
Zero-point energy: 310.6 kcal/mol
Entropy at 298.15 K (vibrations below 60 cm^-1 counted as 60): 662.2 J/(mol K)
Rotational constants (GHz): 0.400, 0.152, 0.118

### CCOC(=O)[C@@H]1O[C@@H](C)C[C@H]1/C=C/[C@H]1CCC[C@H]2CCCC[C@H]21, C20H32O3

55
CCOC(=O)[C@@H]1O[C@@H](C)C[C@H]1/C=C/[C@H]1CCC[C@H]2CCCC[C@H]21 C20H32O3
H -0.65 -2.04 3.88
C -0.08 1.87 -4.93
H 0.80 1.63 4.13
C -0.50 2.47 1.25
C 0.93 2.75 1.69
C -0.92 -0.72 2.21
H -1.57 -2.33 -3.29
C 0.20 -0.46 -2.08
H 0.04 -4.74 -1.33
H -2.53 -1.00 0.06
H 1.76 -1.49 2.10
C -1.49 -0.86 -0.22
H -0.31 3.81 -5.79
H -1.88 -2.98 -1.68
H 0.59 3.80 -4.27
H -0.92 1.41 -5.45
H 0.56 -3.15 -3.15
C -0.20 -1.89 2.90
C -0.59 -0.69 0.74
H -2.00 -0.90 2.27
C -1.22 -0.89 -1.70
O -0.01 1.33 -3.59
C -1.23 -2.33 -2.26
H 1.77 -2.48 3.54
C 0.22 0.01 -3.52
H 0.93 3.49 2.50
H 1.72 0.77 1.37
H 1.50 3.18 0.87
H -1.16 3.60 -4.25
H 2.62 1.70 2.55
C 0.24 -2.78 -2.18
C -0.25 3.36 -4.80
C 1.61 1.48 2.19
H -1.97 -0.28 -2.21
H -0.49 1.82 0.38
H -1.45 2.57 3.16
O 0.38 -0.70 -4.48
H 0.57 0.35 -1.45
H -1.16 0.41 3.96
H 0.17 -3.43 -0.13
H 0.83 1.60 -5.46
H 2.55 -0.18 4.08
H 1.61 -3.97 -1.02
C 0.53 -3.79 -1.09
C -0.66 0.59 3.00
C 1.49 -0.38 3.93
C -1.31 1.82 2.37
H -0.37 -2.81 2.32
H -2.31 1.56 2.01
C 0.81 0.86 3.35
H 1.07 -0.58 4.92
C 1.28 -1.62 3.07
O 1.00 -1.59 -1.89
H 0.46 -0.59 0.47
H -0.99 3.40 0.94

Vibrational wavenumbers, cm⁻¹: 12, 27, 29, 41, 61, 73, 75, 93, 116, 138, 149, 176, 182, 198, 237, 244, 256, 266, 271, 291, 318, 325, 340, 354, 360, 368, 404, 406, 441, 461, 472, 482, 529, 572, 606, 691, 717, 737, 748, 778, 799, 805, 815, 816, 840, 848, 857, 869, 870, 890, 898, 906, 916, 921, 966, 977, 989, 990, 1000, 1009, 1014, 1035, 1046, 1058, 1064, 1064, 1076, 1093, 1104, 1116, 1122, 1126, 1144, 1148, 1148, 1164, 1166, 1179, 1188, 1206, 1216, 1238, 1241, 1248, 1267, 1276, 1284, 1291, 1305, 1306, 1321, 1327, 1332, 1344, 1347, 1350, 1355, 1368, 1371, 1375, 1378, 1384, 1386, 1390, 1390, 1397, 1404, 1405, 1416, 1418, 1423, 1439, 1483, 1486, 1492, 1494, 1495, 1496, 1496, 1499, 1505, 1506, 1507, 1509, 1528, 1713, 1799, 2979, 2988, 3006, 3012, 3012, 3015, 3021, 3030, 3033, 3040, 3040, 3052, 3054, 3054, 3058, 3062, 3066, 3067, 3069, 3071, 3076, 3080, 3091, 3097, 3112, 3120, 3121, 3121, 3129, 3133, 3142, 3170
Zero-point energy: 310.8 kcal/mol
Entropy at 298.15 K (vibrations below 60 cm^-1 counted as 60): 659.3 J/(mol K)
Rotational constants (GHz): 0.357, 0.170, 0.132